Torsional energies (calculated, gas phase, the rest relaxed at each angle, atoms numbered as in the SMILES, hydrogens last, from a machine-learned potential, ±0.4 kJ/mol)

O=[N+]([O-])C1C=CNC=C1:

O1-N2-C4-C5 angle (degrees): relative energy (kJ/mol)
- 0: 0.0
- 30: 0.2
- 60: 0.0
- 90: 0.4
- 120: 0.0
- 150: 0.3
- 180: 0.0
- 210: 0.3
- 240: 0.0
- 270: 0.4
- 300: 0.0
- 330: 0.2

CS[C@@H]1C(=O)NC(=O)[C@@H]1O:

C1-S2-C3-C4 angle (degrees): relative energy (kJ/mol)
- 0: 16.2
- 30: 13.1
- 60: 6.1
- 90: 16.7
- 120: 27.4
- 150: 21.9
- 180: 8.2
- 210: 10.2
- 240: 17.1
- 270: 6.7
- 300: 0.0
- 330: 8.1